# Enthalpies of isomers, computed (gas phase, 298.15 K)

## C12H15NO2 (±1 kJ/mol)

isomer: enthalpy above the lowest of these (kJ/mol)
NC(=O)[C@@H]1C[C@H](Cc2ccccc2)CO1: 0.0
NC(=O)[C@@H]1C[C@@H](Cc2ccccc2)CO1: 1.9

## C10H12S (±2 kJ/mol)

C=C(C)/C(C)=C/c1cccs1: 0.0
C=C(C)/C=C(\C)c1cccs1: 3.3
C=CC/C(C)=C\c1cccs1: 19.4
C/C(=C/c1cccs1)C1CC1: 45.3

## C4H5ClO3 (±1.5 kJ/mol)

O=C(O)/C=C(\O)CCl: 0.0
O=C(O)CC(=O)CCl: 9.2
O=C(O)C(=O)CCCl: 20.8
COC(=O)C(=O)CCl: 85.4
O=C(Cl)C(=O)CCO: 86.0

## C11H8F3N5O2S3 (±4 kJ/mol)

NCc1cc([C@@H](O)Sc2nc(C(F)(F)F)ns2)c(O)c2nnsc12: 0.0
Cc1cc(C(F)(F)F)c2c(c1OC(=O)N(N)c1nnsn1)SCS2: 51.4